# Reaction thermochemistry, computed (gas phase, 298.15 K, ±4 kJ/mol)

reaction: type, heat of reaction (kJ/mol), Gibbs energy of reaction (kJ/mol)
Cc1ccc(-c2cc([N+](=O)[O-])on2)cc1 + chlorine (ClCl) → O=[N+]([O-])c1cc(-c2ccc(CCl)cc2)no1 + hydrogen chloride (Cl): chlorination of a saturated carbon, -111, -106
Cc1ccc(-c2cc([N+](=O)[O-])on2)cc1 + 3 hydrogen ([H][H]) → Cc1ccc(-c2cc(N)on2)cc1 + 2 water (O): reduction of the nitro group with hydrogen, -506, -493
Cc1ccc(-c2cc([N+](=O)[O-])on2)cc1 + chlorine (ClCl) → Cc1ccc(-c2cc([N+](=O)[O-])on2)c(Cl)c1 + hydrogen chloride (Cl): chlorination of the aromatic ring, -115, -112
Cc1ccc(-c2cc([N+](=O)[O-])on2)cc1 + nitric acid (O[N+](=O)[O-]) → Cc1ccc(-c2cc([N+](=O)[O-])on2)cc1[N+](=O)[O-] + water (O): nitration of the aromatic ring with nitric acid, -114, -104
Oc1cc(F)on1 + nitric acid (O[N+](=O)[O-]) → O=[N+]([O-])c1c(O)noc1F + water (O): nitration of the aromatic ring with nitric acid, -90, -83
Oc1cc(F)on1 + chlorine (ClCl) → Oc1noc(F)c1Cl + hydrogen chloride (Cl): chlorination of the aromatic ring, -90, -89